**Geometry (computed, isolated molecules, Å, at the energy minimum)**

26
C9H15NS
S 1.19 0.49 -2.47
H -1.81 -0.75 3.25
C 2.40 -1.74 0.51
C 0.09 0.49 -1.04
C 0.81 0.40 0.32
H 0.25 0.33 2.41
C -0.24 0.40 1.44
H 1.50 2.83 -1.97
H -2.62 -1.49 -0.19
H 3.03 -2.59 0.58
C -0.91 -0.66 -1.21
C -1.92 -0.65 -0.07
H -0.36 -1.60 -1.23
H -0.80 1.34 1.41
H 2.82 1.84 -1.29
H -2.51 0.26 -0.10
N -2.24 -0.64 2.34
C 1.68 -0.77 0.41
H -1.41 -0.56 -2.17
H -2.92 -1.39 2.25
H -0.46 1.43 -1.05
H 2.76 2.17 -3.02
C 2.15 1.98 -2.14
H -0.68 -1.69 1.32
H 1.43 1.29 0.44
C -1.24 -0.74 1.28

Structure: C#C[C@@H]1C[C@@H](N)CC[C@@H]1SC

26
C9H15NS
N -1.82 2.62 0.08
H 0.64 2.23 -0.74
C 2.59 0.83 1.88
H -0.47 1.82 1.41
H -2.53 2.80 0.79
H -2.45 0.36 1.54
C -0.75 -0.91 1.15
H -2.32 2.38 -0.77
C 0.10 1.30 -0.58
C 0.33 -1.14 0.09
H 1.72 -1.75 -2.49
H -1.29 -1.84 1.33
H -2.26 -0.07 -0.15
H 1.55 -3.23 -1.51
H 1.73 0.01 -1.07
H -0.25 -0.63 2.08
C 1.92 0.54 0.92
H -0.40 1.04 -1.52
H 1.04 -1.87 0.46
C 1.04 -2.53 -2.18
S -0.43 -1.87 -1.39
H 3.20 1.09 2.71
H 0.71 -3.07 -3.07
C 1.07 0.18 -0.22
C -1.71 0.21 0.75
C -0.97 1.51 0.49

Structure: C#C[C@@H]1C[C@@H](N)CC[C@H]1SC

26
C9H15NS
H -0.71 1.64 0.12
H -2.08 -1.80 -1.64
H 0.07 -0.86 -2.53
C 0.61 0.21 -0.75
N -2.86 -1.80 0.88
H -0.32 -1.02 1.56
H -2.66 0.01 -0.09
C -0.44 -0.40 -1.68
C -1.33 -1.41 -0.96
C -0.07 0.83 0.48
C 0.88 1.40 1.43
C -0.95 -0.21 1.19
H 3.56 0.21 -1.11
H -2.30 -2.58 1.20
H 3.87 1.90 -1.56
S 1.57 1.42 -1.71
H -1.06 0.41 -2.08
H -1.43 0.25 2.05
C 3.21 1.24 -1.00
H 3.22 1.52 0.05
C -2.00 -0.80 0.25
H 1.31 -0.56 -0.42
H 2.31 2.21 2.99
C 1.64 1.83 2.27
H -0.72 -2.26 -0.63
H -3.31 -1.41 1.70

Structure: C#C[C@@H]1C[C@H](N)CC[C@H]1SC

46
C17H23N3O3
C 4.71 1.12 -2.41
N -3.06 0.41 3.49
H -2.25 -1.50 -0.01
C -2.61 -1.21 0.98
C 1.66 2.04 -0.78
C 0.23 0.38 1.68
O -0.30 -2.06 -1.62
N 0.22 0.21 0.34
H -2.45 0.82 0.23
H 0.34 -1.08 -4.19
H 2.27 0.10 -0.04
H -0.60 -0.16 3.51
H 1.94 -0.40 -4.54
H -2.65 0.72 4.36
C 2.09 1.58 -2.21
O 1.68 -2.95 -1.07
H 0.23 0.49 -2.27
C -0.95 -0.14 2.48
H 1.12 -3.43 -0.42
H 2.40 2.55 -0.17
C -1.85 2.27 2.34
H -3.50 -1.80 1.18
H -3.95 0.89 3.40
N 0.17 -3.33 1.32
H -1.22 2.52 1.49
O 1.13 0.99 2.24
H -3.94 0.54 1.10
C 0.91 -2.08 -1.71
H 1.75 2.21 -3.03
C -0.57 -2.51 1.67
C 1.38 0.56 -0.45
H -1.32 2.56 3.25
C 1.26 0.29 -1.96
H 1.74 -2.14 -4.38
H -2.06 -1.89 2.96
C -2.19 0.78 2.36
H 5.75 0.94 -2.48
H -0.42 -0.45 -0.09
H -2.77 2.85 2.27
H 2.75 -1.21 -2.30
C -2.88 0.30 1.08
C 1.41 -1.18 -4.00
C -1.55 -1.50 2.07
C 1.69 -1.06 -2.50
H 0.74 2.61 -0.83
C 3.52 1.34 -2.33

Structure: C#C[C@@H]1C[C@@H](NC(=O)[C@@H]2[C@H](C#N)CC[C@@]2(C)N)[C@@H]1[C@H](C)C(=O)O

40
C17H19NO3
C -0.35 0.21 -0.20
H 0.18 3.06 -0.97
C -0.56 2.49 0.98
O -0.43 5.39 -1.19
H 2.20 -6.69 1.56
H 0.09 -5.63 2.29
C 0.81 2.70 1.45
H -0.59 -3.46 1.37
C 1.91 -5.73 1.16
C 0.35 -3.90 1.06
H -1.23 2.99 1.68
H -0.62 6.32 -0.99
H -2.23 3.49 -1.89
C 0.82 -1.92 -0.48
C -0.90 4.67 -0.15
H -0.24 -1.41 1.18
N -0.05 -1.15 0.23
H -2.34 1.34 -2.83
H 2.95 2.99 2.14
H -0.51 0.59 1.92
C 2.71 -5.10 0.21
O -1.43 5.19 0.80
C -1.55 1.48 -2.09
H 0.59 0.65 -0.54
H 3.63 -5.56 -0.12
C -0.73 3.19 -0.38
C -0.91 0.99 0.99
H -2.77 2.47 -0.57
H -1.99 0.88 1.02
H -0.65 1.72 -2.64
C 2.33 -3.87 -0.31
C -1.35 0.16 -1.36
H -1.00 -0.58 -2.08
C -1.92 2.69 -1.22
H 2.93 -3.36 -1.05
H -2.30 -0.20 -0.96
C 1.16 -3.26 0.12
C 1.95 2.85 1.81
C 0.72 -5.14 1.57
O 1.30 -1.55 -1.54

Structure: C#C[C@@H]1C[C@@H](NC(=O)c2ccccc2)CCC[C@H]1C(=O)O

40
C17H19NO3
H 2.22 -3.02 -0.19
H 2.41 0.81 -0.88
C -3.14 3.14 0.54
C 1.06 -4.25 1.04
C 0.27 2.18 -0.87
C -1.18 -1.06 2.07
H 1.09 -0.05 -2.60
H 3.08 -1.02 0.44
H -4.00 2.67 1.00
H 0.43 -3.68 -1.59
C 1.26 -1.76 1.22
C -2.04 5.10 -0.32
H -0.09 4.76 -1.19
H 2.25 0.13 1.47
C -0.94 2.96 -0.44
H -3.99 5.11 0.58
O 0.13 -5.01 0.99
H -0.75 -0.97 -1.02
C -2.04 2.36 0.17
N 0.50 1.03 -0.20
H -0.11 0.76 0.55
H 2.10 -1.36 -2.02
H -0.47 -1.77 -2.53
C -0.95 4.33 -0.70
C -3.13 4.51 0.30
H -2.04 6.16 -0.51
H 1.79 -2.10 2.11
C -0.08 -1.37 1.67
C -0.02 -1.57 -1.56
O 2.12 -4.47 1.85
C 0.16 -2.92 -0.86
O 1.00 2.58 -1.77
H 1.94 -5.29 2.32
H -2.15 -0.81 2.43
H -0.79 -3.23 -0.43
H -2.07 1.29 0.34
C 1.24 -0.73 -1.76
C 1.21 -2.97 0.25
C 2.10 -0.60 0.67
C 1.60 0.15 -0.56

Structure: C#C[C@@H]1C[C@H](NC(=O)c2ccccc2)CCC[C@@H]1C(=O)O